# Tautomers (computed, gas phase, 298.15 K, machine-learned potential, ±1.2 kJ/mol)

tautomer A: tautomer B | ΔH (A to B) (kJ/mol) | ΔG (A to B) (kJ/mol)
OC=CC=CCl: O=CCC=CCl | -14.9 | -16.7